Reaction thermochemistry, computed (isolated molecules, 298.15 K, ±1.8 to 4 kJ/mol)

reaction                                                                                                                 type                                                 heat of reaction (kJ/mol)  ΔG (kJ/mol)
C=Cn1cnc(C(N)=O)n1 + water (O) = C=Cn1cnc(C(=O)O)n1 + ammonia (N)                                                        hydrolysis of the C(=O)-N bond                       19                         21
C=Cn1cnc(C(N)=O)n1 + water (O) = NC(=O)c1ncn(CCO)n1                                                                      addition of water to the C=C bond                    -42                        5
C=Cn1cnc(C(N)=O)n1 + hydrogen bromide (Br) = CC(Br)n1cnc(C(N)=O)n1                                                       addition of hydrogen bromide to the C=C bond         -65                        -20
C=CC1(SC)CCCC1 + hydrogen ([H][H]) = CCC1(SC)CCCC1                                                                       hydrogenation of the C=C bond                        -122                       -87
C=CC1(SC)CCCC1 + water (O) = CSC1(CCO)CCCC1                                                                              addition of water to the C=C bond                    -37                        11
C=CC1(SC)CCCC1 + water (O) = CSC1(C(C)O)CCCC1                                                                            addition of water to the C=C bond                    -53                        -2
C=CC1(SC)CCCC1 + hydrogen bromide (Br) = CSC1(CCBr)CCCC1                                                                 addition of hydrogen bromide to the C=C bond         -68                        -25
CC(C)(C)c1cnc(C(N)=O)cn1 + nitric acid (O[N+](=O)[O-]) = CC(C)(C)c1ncc(C(N)=O)nc1[N+](=O)[O-] + water (O)                nitration of the aromatic ring with nitric acid      -91                        -85
CC(C)(C)c1cnc(C(N)=O)cn1 + nitric acid (O[N+](=O)[O-]) = CC(C)(C)c1cnc(C(N)=O)c([N+](=O)[O-])n1 + water (O)              nitration of the aromatic ring with nitric acid      -90                        -84
CC(C)(C)c1cnc(C(N)=O)cn1 + chlorine (ClCl) = CC(C)(CCl)c1cnc(C(N)=O)cn1 + hydrogen chloride (Cl)                         chlorination of a saturated carbon                   -121                       -117
CP(C)C1OCCO1 + chlorine (ClCl) = CP(CCl)C1OCCO1 + hydrogen chloride (Cl)                                                 chlorination of a saturated carbon                   -112                       -109
CP(C)C1OCCO1 + chlorine (ClCl) = CP(C)C1OCC(Cl)O1 + hydrogen chloride (Cl)                                               chlorination of a saturated carbon                   -138                       -133
C=CC=CC(=O)C1CC1 + hydrogen ([H][H]) = C=CC=CC(=O)CCC                                                                    opening of the three-membered ring with hydrogen     -141                       -108
C=CC=CC(=O)C1CC1 + hydrogen bromide (Br) = C=CC(Br)CC(=O)C1CC1                                                           addition of hydrogen bromide to the C=C bond         -47                        -3
C=CC=CC(=O)C1CC1 + methanol (CO) = C=CC=CC(O)(OC)C1CC1                                                                   addition of methanol to the carbonyl group           -19                        35
C=CC=CC(=O)C1CC1 + 1,3-butadiene (C=CC=C) = C=CC1CC=CCC1C(=O)C1CC1                                                       Diels-Alder reaction with 1,3-butadiene              -140                       -78
[C-]#[N+]CC1CO1 + water (O) = [C-]#[N+]CC(O)CO                                                                           opening of the epoxide with water                    -101                       -56
[C-]#[N+]CC1CO1 + methane (C) = methyloxirane (CC1CO1) + methyl isocyanide ([C-]#[N+]C)                                  exchange of groups with methane                      7                          2
[C-]#[N+]CC1CO1 + chlorine (ClCl) = [C-]#[N+]CC1(Cl)CO1 + hydrogen chloride (Cl)                                         chlorination of a saturated carbon                   -127                       -123
[C-]#[N+]CC1CO1 = cyanomethyloxirane (N#CCC1CO1)                                                                         rearrangement of the isocyanide to the nitrile       -97                        -96
CN(C)C=CCc1ccc([N+](=O)[O-])cc1 + nitric acid (O[N+](=O)[O-]) = CN(C)C=CCc1ccc([N+](=O)[O-])cc1[N+](=O)[O-] + water (O)  nitration of the aromatic ring with nitric acid      -112                       -104
CN(C)C=CCc1ccc([N+](=O)[O-])cc1 + hydrogen ([H][H]) = CN(C)CCCc1ccc([N+](=O)[O-])cc1                                     hydrogenation of the C=C bond                        -105                       -67
CN(C)C=CCc1ccc([N+](=O)[O-])cc1 + chlorine (ClCl) = CN(C)C=CC(Cl)c1ccc([N+](=O)[O-])cc1 + hydrogen chloride (Cl)         chlorination of a saturated carbon                   -123                       -121
CN(C)C=CCc1ccc([N+](=O)[O-])cc1 + methane (C) = C=CN(C)C + CCc1ccc([N+](=O)[O-])cc1                                      exchange of groups with methane                      18                         7
CCc1ccc(SC)c(N)c1OC(F)(F)F + chlorine (ClCl) = CCc1c(Cl)cc(SC)c(N)c1OC(F)(F)F + hydrogen chloride (Cl)                   chlorination of the aromatic ring                    -119                       -116
CCc1ccc(SC)c(N)c1OC(F)(F)F + chlorine (ClCl) = CCc1cc(Cl)c(SC)c(N)c1OC(F)(F)F + hydrogen chloride (Cl)                   chlorination of the aromatic ring                    -116                       -114
CCc1ccc(SC)c(N)c1OC(F)(F)F + nitric acid (O[N+](=O)[O-]) = CCc1cc([N+](=O)[O-])c(SC)c(N)c1OC(F)(F)F + water (O)          nitration of the aromatic ring with nitric acid      -107                       -100
CCc1ccc(SC)c(N)c1OC(F)(F)F + chlorine (ClCl) = CSc1ccc(CCCl)c(OC(F)(F)F)c1N + hydrogen chloride (Cl)                     chlorination of a saturated carbon                   -119                       -115
CC(=O)c1cccnc1-c1ccc(Cl)cc1 + chlorine (ClCl) = CC(=O)c1cc(Cl)cnc1-c1ccc(Cl)cc1 + hydrogen chloride (Cl)                 chlorination of the aromatic ring                    -117                       -115
CC(=O)c1cccnc1-c1ccc(Cl)cc1 + hydroxylamine (NO) = CC(=NO)c1cccnc1-c1ccc(Cl)cc1 + water (O)                              oxime formation                                      -53                        -44
CC(=O)c1cccnc1-c1ccc(Cl)cc1 + methylamine (CN) = CN=C(C)c1cccnc1-c1ccc(Cl)cc1 + water (O)                                imine formation with methylamine                     -10                        -3
CC(=O)c1cccnc1-c1ccc(Cl)cc1 + chlorine (ClCl) = O=C(CCl)c1cccnc1-c1ccc(Cl)cc1 + hydrogen chloride (Cl)                   chlorination of a saturated carbon                   -105                       -100
CC(C)N1CCCC2CCCC21 + methane (C) = ethane (CC) + CCN1CCCC2CCCC21                                                         exchange of groups with methane                      10                         4
CC(C)N1CCCC2CCCC21 + chlorine (ClCl) = CC(C)(Cl)N1CCCC2CCCC21 + hydrogen chloride (Cl)                                   chlorination of a saturated carbon                   -153                       -149
CC(C)N1CCCC2CCCC21 + chlorine (ClCl) = CC(C)N1CCC(Cl)C2CCCC21 + hydrogen chloride (Cl)                                   chlorination of a saturated carbon                   -138                       -136
CSC#[N+][O-] + hydrogen peroxide (OO) = CS(=O)C#[N+][O-] + water (O)                                                     oxidation of the sulfur atom with hydrogen peroxide  -192                       -186
CSC#[N+][O-] + chlorine (ClCl) = [O-][N+]#CSCCl + hydrogen chloride (Cl)                                                 chlorination of a saturated carbon                   -98                        -96